**Vibrations of CN(C)C[C@H](F)P(C)C, C6H15FNP, computed (isolated molecules, harmonic)**

Frequencies (harmonic, cm-1): 66, 84, 95, 174, 192, 200, 211, 227, 250, 255, 268, 316, 335, 412, 422, 432, 616, 687, 706, 730, 832, 849, 884, 914, 928, 976, 1013, 1057, 1070, 1116, 1124, 1185, 1227, 1268, 1309, 1313, 1325, 1346, 1354, 1411, 1445, 1463, 1465, 1474, 1479, 1487, 1489, 1496, 1504, 1510, 1521, 2934, 2943, 2948, 3033, 3036, 3038, 3076, 3078, 3088, 3121, 3124, 3125, 3126, 3154, 3158
Zero-point energy: 547.3 kJ/mol
Entropy at 298.15 K (vibrations below 60 cm^-1 counted as 60): 444.3 J/(mol K)
Rotational constants (GHz): 2.219, 0.851, 0.811